## Geometry, calculated (isolated molecules, Å, at the energy minimum)

### CN[C@@H]1C[C@H]2[C@@H](N1)OC[C@@H]2[Si](C)(C)C, C10H22N2OSi

Rotational constants (GHz): 1.279, 0.323, 0.297

36
CN[C@@H]1C[C@H]2[C@@H](N1)OC[C@@H]2[Si](C)(C)C
H 0.93 0.19 2.21
H -2.52 -3.48 -0.31
C 3.25 3.26 -1.45
C 2.33 1.07 -0.99
O 1.08 -1.53 1.06
C -3.32 -0.34 -0.74
N 2.54 -0.12 -0.19
H -3.43 -0.40 2.52
Si -2.20 -1.17 0.51
H 0.42 2.13 -1.27
C 0.91 1.45 -0.57
H 2.31 3.80 -1.25
H -3.65 0.64 -0.40
H 1.37 -1.74 -0.91
H -1.08 0.93 1.11
H -1.12 -2.74 -1.08
C -3.12 -1.37 2.12
C 1.34 -0.92 -0.19
H -4.02 -1.97 1.98
H -0.33 -0.14 -1.38
H 3.41 2.18 0.28
C -1.66 -2.84 -0.14
H 3.37 -0.63 -0.45
H -1.00 -3.33 0.57
H -2.51 -1.87 2.88
C 0.30 -0.61 1.81
H -0.15 -1.15 2.64
C 0.19 0.10 -0.45
H 2.35 0.88 -2.07
N 3.39 2.01 -0.71
H -2.82 -0.21 -1.70
H 4.08 3.92 -1.20
H 0.96 1.94 0.41
H 3.30 3.06 -2.52
C -0.71 -0.05 0.79
H -4.21 -0.95 -0.92

### COc1cccc(SC)c1C(=O)O, C9H10O3S

Rotational constants (GHz): 1.031, 0.604, 0.433

23
COc1cccc(SC)c1C(=O)O
C 0.68 -0.43 -0.82
C 0.14 -1.17 1.50
C -0.22 1.19 0.74
O -0.86 -1.77 1.80
H 1.08 0.31 -2.80
H 1.19 -2.10 2.72
H 1.78 -3.14 -2.20
H -2.97 1.30 3.19
H 0.76 -1.95 -3.03
C -2.51 1.06 2.23
C 0.30 1.84 -1.52
O 1.06 -1.72 -0.99
H -2.54 -0.01 2.06
C -0.17 2.17 -0.26
H -3.02 1.60 1.44
H 2.42 -1.52 -2.54
C 0.21 -0.10 0.46
S -0.79 1.62 2.36
H -0.49 3.18 -0.03
C 1.53 -2.09 -2.27
C 0.72 0.54 -1.81
H 0.35 2.59 -2.29
O 1.33 -1.40 2.07

### C=C[C@@H](N/C=C/Br)C(=O)OC, C7H10BrNO2

Rotational constants (GHz): 1.995, 0.264, 0.252

21
C=C[C@@H](N/C=C/Br)C(=O)OC
C -1.27 0.12 0.64
C -1.03 1.54 -2.41
C 0.13 1.79 -1.79
C 1.48 -2.80 1.73
Br -1.51 2.48 -3.97
H -0.29 -0.68 -1.07
H -1.78 0.84 -2.07
C -0.03 -0.05 -0.20
H -1.78 -0.80 0.91
O 2.14 -0.44 0.78
N 0.56 1.18 -0.63
H 1.55 1.23 -0.45
H 1.77 -2.28 2.64
O 0.55 -2.01 0.99
H 0.95 -3.72 1.97
H 0.79 2.54 -2.18
H 2.36 -3.01 1.13
C 1.02 -0.83 0.57
C -1.74 1.30 1.03
H -1.23 2.21 0.75
H -2.64 1.37 1.62

### COc1ccc(/C=C/C(=O)CC2CC2)cc1, C14H16O2

Rotational constants (GHz): 2.446, 0.147, 0.141

32
COc1ccc(/C=C/C(=O)CC2CC2)cc1
H 0.24 -1.65 0.60
H -0.99 1.12 0.20
C 1.52 -1.63 -1.69
C 0.64 -0.64 -1.27
H 4.20 -1.43 -4.79
C -2.07 1.05 2.63
H 3.65 -1.08 -6.45
H -2.74 2.93 4.52
C 2.15 -1.59 -2.94
H 1.73 -2.46 -1.03
C 0.39 0.43 -2.16
H -3.68 1.82 5.62
C 3.33 -1.37 -5.45
O -1.10 -1.14 2.60
H 2.82 -2.38 -3.22
H -1.46 1.95 2.59
C 0.99 0.48 -3.40
H -3.11 -0.12 4.16
C -2.86 1.93 4.93
H -0.30 1.21 -1.87
C -2.53 0.78 4.03
C -0.74 0.17 0.66
O 2.42 -0.38 -5.03
H -0.66 1.58 4.92
C 1.88 -0.53 -3.79
H 2.85 -2.35 -5.50
C -1.61 1.12 5.17
C -1.28 -0.09 2.02
H 0.80 1.29 -4.08
H -1.59 0.46 6.02
H -2.92 1.24 1.97
C 0.04 -0.74 0.05

### COc1ccc(/C=C\C(=O)CC2CC2)cc1, C14H16O2

Rotational constants (GHz): 0.724, 0.360, 0.272

32
COc1ccc(/C=C\C(=O)CC2CC2)cc1
H 0.15 1.05 -2.20
C -0.43 -2.87 0.21
C 1.78 -2.03 -0.55
C -0.17 -0.74 -1.08
C 2.00 0.03 -1.77
C -1.55 -2.64 0.91
H 3.65 -1.22 -1.24
C -0.98 2.19 2.49
C 2.58 -1.10 -1.18
H -1.26 -0.75 3.03
C -1.86 1.06 2.04
H 0.04 1.95 2.75
H -2.91 1.12 2.31
H 1.62 1.80 -3.77
H 2.23 -2.90 -0.10
C 0.39 -1.86 -0.47
H 3.15 2.61 -3.36
H -1.43 2.98 3.07
H -2.09 2.77 0.65
C 2.31 2.05 -2.96
C -2.15 -1.31 1.23
C -1.31 -0.33 2.02
O 2.87 0.89 -2.38
H -2.13 -3.49 1.27
C 0.62 0.20 -1.73
C -1.38 2.07 1.04
H -1.24 -0.61 -1.08
H 1.79 2.65 -2.21
O -3.31 -1.08 0.95
H -0.61 1.75 0.35
H -0.11 -3.89 0.10
H -0.28 -0.35 1.64

### NC(=O)NC(=S)Nc1ccco1, C6H7N3O2S

Rotational constants (GHz): 1.476, 0.505, 0.376

19
NC(=O)NC(=S)Nc1ccco1
C 1.09 0.98 -0.17
H -0.89 0.42 -0.32
N -1.17 -1.76 0.59
C 1.84 2.88 -0.93
C 2.42 0.99 0.12
H 1.70 3.82 -1.42
O 0.71 2.11 -0.81
H -3.21 -3.20 0.40
H -4.25 -1.99 -0.21
C 2.90 2.24 -0.38
O -2.56 -0.23 -0.41
H 3.91 2.61 -0.34
C -2.39 -1.33 0.10
N 0.03 0.11 0.01
H 2.96 0.21 0.62
H -1.11 -2.65 1.06
C 0.06 -1.10 0.58
S 1.37 -1.88 1.23
N -3.40 -2.22 0.28